**Vibrations of CC(=O)ONC(=O)NOC(C)=O, C5H8N2O5, computed (gas phase, harmonic)**

Harmonic vibrations (cm^-1): 21, 44, 62, 73, 83, 86, 97, 112, 251, 313, 330, 346, 394, 438, 506, 545, 594, 597, 639, 670, 700, 774, 795, 886, 895, 981, 1017, 1019, 1069, 1070, 1092, 1120, 1232, 1242, 1328, 1408, 1408, 1459, 1481, 1482, 1486, 1487, 1503, 1822, 1837, 1846, 3068, 3069, 3148, 3150, 3185, 3186, 3519, 3539
Zero-point energy: 92.2 kcal/mol
Entropy at 298.15 K (vibrations below 60 cm^-1 counted as 60): 485.4 J/(mol K)
Rotational constants (GHz): 2.258, 0.468, 0.443